Enthalpies of isomers, computed (gas phase, 298.15 K)

C18H31N3O2S (±1.4 kJ/mol):

isomer	relative enthalpy (kJ/mol)
C=C[C@]1(C(=O)O)C[C@H]2CN[C@@H](NCC3CCSCC3)CCC[C@H]2N1	20.7
C=C[C@]1(C(=O)O)C[C@H]2CN[C@@H](NCC3CCSCC3)CCC[C@@H]2N1	17.7
C=C[C@]1(C(=O)O)C[C@H]2CN[C@H](NCC3CCSCC3)CCC[C@H]2N1	10.8
C=C[C@]1(C(=O)O)C[C@@H]2CN[C@H](NCC3CCSCC3)CCC[C@H]2N1	0.0

C6H9FO2 (±0.8 kJ/mol):

isomer	relative enthalpy (kJ/mol)
C=C[C@H](CF)O/C=C/O	21.0
C=C[C@H](CF)O/C=C\O	0.0

C12H16N2O4S (±1.2 kJ/mol):

isomer	relative enthalpy (kJ/mol)
Cc1ccnc(OC[C@H]2C[C@]2(C(N)=O)S(C)(=O)=O)c1	2.6
Cc1ccnc(OC[C@H]2C[C@@]2(C(N)=O)S(C)(=O)=O)c1	0.0

C13H11NO2 (±3 kJ/mol):

isomer	relative enthalpy (kJ/mol)
O=[N+]([O-])c1ccc(Cc2ccccc2)cc1	262.6
CC(=O)Oc1ccc(-c2ccncc2)cc1	0.0